Calculated reaction enthalpies from bond strengths (isolated molecules, 298.15 K, bond dissociation enthalpies in kJ/mol, ±2 kJ/mol)

CC(=O)c1cc(Cl)ccn1 + CCl -> CC(C)=O + Clc1ccnc(Cl)c1
Broken: C-C in CC(=O)c1cc(Cl)ccn1 393, C-Cl in CCl 350
Formed: C-C in CC(C)=O 352, C-Cl in Clc1ccnc(Cl)c1 387
ΔH = 743 - 739 = 4 kJ/mol